**Reaction enthalpies from bond strengths, calculated (isolated molecules, 298.15 K, bond dissociation enthalpies in kcal/mol, ±0.6 kcal/mol)**

CC(C)c1nc(Cl)c[nH]1 + hydrogen fluoride, F → fluoromethane, CF + CCc1nc(Cl)c[nH]1: ΔH 15.7 kcal/mol
  broken: C-C in CC(C)c1nc(Cl)c[nH]1 76.0, F-H in hydrogen fluoride, F 136.3
  formed: C-F in fluoromethane, CF 110.3, C-H in CCc1nc(Cl)c[nH]1 86.3

CC(=O)CC(C)(C)C(C)C + bromine, BrBr → CC(=O)CC(C)(C)C(C)Br + bromomethane, CBr: ΔH -9.9 kcal/mol
  broken: C-C in CC(=O)CC(C)(C)C(C)C 86.3, Br-Br in bromine, BrBr 46.0
  formed: C-Br in CC(=O)CC(C)(C)C(C)Br 72.0, C-Br in bromomethane, CBr 70.2

CC(=O)Oc1cnc(OC(C)=O)cn1 + hydrogen chloride, Cl → acetyl chloride, CC(=O)Cl + CC(=O)Oc1cnc(O)cn1: ΔH 2.8 kcal/mol
  broken: C-O in CC(=O)Oc1cnc(OC(C)=O)cn1 78.1, Cl-H in hydrogen chloride, Cl 103.0
  formed: C-Cl in acetyl chloride, CC(=O)Cl 84.2, O-H in CC(=O)Oc1cnc(O)cn1 94.1

C=CC(Cl)OCC=Cc1ccc(F)cc1 + hydrogen, [H][H] → fluorobenzene, Fc1ccccc1 + C=CCOC(Cl)C=C: ΔH -2.9 kcal/mol
  broken: C-C in C=CC(Cl)OCC=Cc1ccc(F)cc1 118.3, H-H in hydrogen, [H][H] 104.1
  formed: C-H in fluorobenzene, Fc1ccccc1 113.7, C-H in C=CCOC(Cl)C=C 111.6

S=C=NCCc1ccccc1 + chlorine, ClCl → S=C=NCCl + chloromethylbenzene, ClCc1ccccc1: ΔH -16.1 kcal/mol
  broken: C-C in S=C=NCCc1ccccc1 69.7, Cl-Cl in chlorine, ClCl 57.8
  formed: C-Cl in S=C=NCCl 72.0, C-Cl in chloromethylbenzene, ClCc1ccccc1 71.6